## Computed effects of one substituent (isolated molecules, 298.15 K, ±2 kJ/mol)

### Bond dissociation enthalpy

substituent: molecule | product | bond dissociation enthalpy (kJ/mol)
- methoxycarbonyl: COC(=O)CCC(C)NC(C)=O | COC(=O)CC[C](C)NC(C)=O + [H] | 394
- chloro: CC(=O)NC(C)CCCl | C[C](CCCl)NC(C)=O + [H] | 397
- methylthio: CSCCC(C)NC(C)=O | CSCC[C](C)NC(C)=O + [H] | 394
- cyclopropyl: CC(=O)NC(C)CCC1CC1 | C[C](CCC1CC1)NC(C)=O + [H] | 394
- carboxy: CC(=O)NC(C)CCC(=O)O | C[C](CCC(=O)O)NC(C)=O + [H] | 395
- dimethylamino: CC(=O)NC(C)CCN(C)C | C[C](CCN(C)C)NC(C)=O + [H] | 390
- vinyl: C=CCCC(C)NC(C)=O | C=CCC[C](C)NC(C)=O + [H] | 396
- trifluoromethyl: CC(=O)NC(C)CCC(F)(F)F | C[C](CCC(F)(F)F)NC(C)=O + [H] | 395
- ethynyl: C#CCCC(C)NC(C)=O | C#CCC[C](C)NC(C)=O + [H] | 394
- acetamido: CC(=O)NCCC(C)NC(C)=O | C[C](CCNC(C)=O)NC(C)=O + [H] | 402
- methylsulfonyl: CC(=O)NC(C)CCS(C)(=O)=O | C[C](CCS(C)(=O)=O)NC(C)=O + [H] | 395
- hydroxy: CC(=O)NC(C)CCO | C[C](CCO)NC(C)=O + [H] | 409
- bromo: CC(=O)NC(C)CCBr | C[C](CCBr)NC(C)=O + [H] | 399
- acetyl: CC(=O)CCC(C)NC(C)=O | C[C](CCC(C)=O)NC(C)=O + [H] | 394
- H: CCC(C)NC(C)=O | CC[C](C)NC(C)=O + [H] | 396
- mercapto: CC(=O)NC(C)CCS | C[C](CCS)NC(C)=O + [H] | 391
- acetoxy: CC(=O)NC(C)CCOC(C)=O | C[C](CCOC(C)=O)NC(C)=O + [H] | 400
- nitro: CC(=O)NC(C)CC[N+](=O)[O-] | C[C](CC[N+](=O)[O-])NC(C)=O + [H] | 393
- cyano: CC(=O)NC(C)CCC#N | C[C](CCC#N)NC(C)=O + [H] | 394
- methyl: CCCC(C)NC(C)=O | CCC[C](C)NC(C)=O + [H] | 395

- acetyl: CC(=O)CNS(=O)(=O)Cc1ccccc1 | CC(=O)CNS(=O)(=O)[CH]c1ccccc1 + [H] | 383
- cyclopropyl: O=S(=O)(Cc1ccccc1)NCC1CC1 | O=S(=O)([CH]c1ccccc1)NCC1CC1 + [H] | 388
- tert-butyl: CC(C)(C)CNS(=O)(=O)Cc1ccccc1 | CC(C)(C)CNS(=O)(=O)[CH]c1ccccc1 + [H] | 385
- phenyl: O=S(=O)(Cc1ccccc1)NCc1ccccc1 | O=S(=O)([CH]c1ccccc1)NCc1ccccc1 + [H] | 384
- ethyl: CCCNS(=O)(=O)Cc1ccccc1 | CCCNS(=O)(=O)[CH]c1ccccc1 + [H] | 386
- carbamoyl: NC(=O)CNS(=O)(=O)Cc1ccccc1 | NC(=O)CNS(=O)(=O)[CH]c1ccccc1 + [H] | 387
- methylthio: CSCNS(=O)(=O)Cc1ccccc1 | CSCNS(=O)(=O)[CH]c1ccccc1 + [H] | 390
- cyano: N#CCNS(=O)(=O)Cc1ccccc1 | N#CCNS(=O)(=O)[CH]c1ccccc1 + [H] | 386
- hydroxymethyl: O=S(=O)(Cc1ccccc1)NCCO | O=S(=O)([CH]c1ccccc1)NCCO + [H] | 386
- H: CNS(=O)(=O)Cc1ccccc1 | CNS(=O)(=O)[CH]c1ccccc1 + [H] | 387
- methyl: CCNS(=O)(=O)Cc1ccccc1 | CCNS(=O)(=O)[CH]c1ccccc1 + [H] | 385
- fluoro: O=S(=O)(Cc1ccccc1)NCF | O=S(=O)([CH]c1ccccc1)NCF + [H] | 389
- aminomethyl: NCCNS(=O)(=O)Cc1ccccc1 | NCCNS(=O)(=O)[CH]c1ccccc1 + [H] | 386
- acetamido: CC(=O)NCNS(=O)(=O)Cc1ccccc1 | CC(=O)NCNS(=O)(=O)[CH]c1ccccc1 + [H] | 384
- carboxy: O=C(O)CNS(=O)(=O)Cc1ccccc1 | O=C(O)CNS(=O)(=O)[CH]c1ccccc1 + [H] | 391
- methoxycarbonyl: COC(=O)CNS(=O)(=O)Cc1ccccc1 | COC(=O)CNS(=O)(=O)[CH]c1ccccc1 + [H] | 381
- formyl: O=CCNS(=O)(=O)Cc1ccccc1 | O=CCNS(=O)(=O)[CH]c1ccccc1 + [H] | 388
- methoxy: COCNS(=O)(=O)Cc1ccccc1 | COCNS(=O)(=O)[CH]c1ccccc1 + [H] | 390
- ethynyl: C#CCNS(=O)(=O)Cc1ccccc1 | C#CCNS(=O)(=O)[CH]c1ccccc1 + [H] | 383
- hydroxy: O=S(=O)(Cc1ccccc1)NCO | O=S(=O)([CH]c1ccccc1)NCO + [H] | 388

### Deprotonation enthalpy

substituent: molecule | product | deprotonation enthalpy (kJ/mol)
- methoxy: COCNS(=O)(=O)CC1CC1 | COCNS(=O)(=O)[CH-]C1CC1 | 1525
- methylsulfonyl: CS(=O)(=O)CNS(=O)(=O)CC1CC1 | CS(=O)(=O)CNS(=O)(=O)[CH-]C1CC1 | 1485
- nitro: O=[N+]([O-])CNS(=O)(=O)CC1CC1 | O=[N+]([O-])CNS(=O)(=O)[CH-]C1CC1 | 1490
- aminomethyl: NCCNS(=O)(=O)CC1CC1 | NCCNS(=O)(=O)[CH-]C1CC1 | 1531
- cyclopropyl: O=S(=O)(CC1CC1)NCC1CC1 | O=S(=O)([CH-]C1CC1)NCC1CC1 | 1538
- chloro: O=S(=O)(CC1CC1)NCCl | O=S(=O)([CH-]C1CC1)NCCl | 1514
- hydroxy: O=S(=O)(CC1CC1)NCO | O=S(=O)([CH-]C1CC1)NCO | 1508
- isopropyl: CC(C)CNS(=O)(=O)CC1CC1 | CC(C)CNS(=O)(=O)[CH-]C1CC1 | 1538
- mercapto: O=S(=O)(CC1CC1)NCS | O=S(=O)([CH-]C1CC1)NCS | 1505
- methyl: CCNS(=O)(=O)CC1CC1 | CCNS(=O)(=O)[CH-]C1CC1 | 1537
- acetyl: CC(=O)CNS(=O)(=O)CC1CC1 | CC(=O)CNS(=O)(=O)[CH-]C1CC1 | 1512
- phenyl: O=S(=O)(CC1CC1)NCc1ccccc1 | O=S(=O)([CH-]C1CC1)NCc1ccccc1 | 1526
- ethynyl: C#CCNS(=O)(=O)CC1CC1 | C#CCNS(=O)(=O)[CH-]C1CC1 | 1519
- ethyl: CCCNS(=O)(=O)CC1CC1 | CCCNS(=O)(=O)[CH-]C1CC1 | 1538
- carboxy: O=C(O)CNS(=O)(=O)CC1CC1 | O=C(O)CNS(=O)(=O)[CH-]C1CC1 | 1469
- amino: NCNS(=O)(=O)CC1CC1 | NCNS(=O)(=O)[CH-]C1CC1 | 1524
- methoxycarbonyl: COC(=O)CNS(=O)(=O)CC1CC1 | COC(=O)CNS(=O)(=O)[CH-]C1CC1 | 1521
- hydroxymethyl: O=S(=O)(CC1CC1)NCCO | O=S(=O)([CH-]C1CC1)NCCO | 1508
- vinyl: C=CCNS(=O)(=O)CC1CC1 | C=CCNS(=O)(=O)[CH-]C1CC1 | 1532
- tert-butyl: CC(C)(C)CNS(=O)(=O)CC1CC1 | CC(C)(C)CNS(=O)(=O)[CH-]C1CC1 | 1538